# Interaction energies, computed (isolated molecules, molecules kept rigid in the shapes that they have in contact, zero with the same shapes far apart, ±0.004 eV)

## BCC1CC1 and c1ccccc1, B···C

distance (Å): energy (eV)
2.69: -0.110
2.89: -0.199
3.09: -0.220
3.29: -0.209
3.49: -0.184
3.79: -0.143
4.09: -0.108
4.59: -0.066
5.09: -0.040
6.09: -0.016
7.09: -0.007
9.09: -0.002

## CC(C)=CCO and CCl, O···Cl

2.95: -0.103
3.15: -0.179
3.35: -0.197
3.55: -0.187
3.75: -0.166
4.05: -0.131
4.35: -0.100
4.85: -0.063
5.35: -0.040
6.35: -0.018
7.35: -0.010
9.35: -0.003

## C[C@@H](Br)N=O and Br, N···Br

3.12: -0.087
3.32: -0.167
3.52: -0.185
3.72: -0.174
3.92: -0.153
4.22: -0.117
4.52: -0.087
5.02: -0.052
5.52: -0.031
6.52: -0.013
7.52: -0.005
9.52: -0.002